Distorted molecules, calculated positions (Å) and forces (eV/Å, ±0.009). Atoms in the order of the SMILES, hydrogens last

C#C[C@@H]1C[C@H]1/C=C/O

Energy above the relaxed shape: 0.31 eV

16
positions, forces
C -1.34 0.41 3.43 1.15 0.43 -5.29
C -1.07 0.51 2.21 -0.43 -0.42 3.75
C -0.67 0.58 0.83 -1.10 0.25 -0.09
C -1.27 -0.47 -0.15 0.22 0.27 0.97
C 0.17 -0.46 0.18 0.71 -1.56 1.33
C 1.21 -0.06 -0.76 -0.69 -0.13 -2.73
C 1.04 -0.17 -2.10 -0.25 -0.19 1.37
O 1.96 0.16 -3.04 -0.98 -0.38 -0.94
H -1.56 0.31 4.43 -0.38 -0.11 1.47
H -0.60 1.60 0.42 0.09 -0.41 0.10
H -1.54 -0.07 -1.09 -0.46 0.15 -0.74
H -1.89 -1.23 0.31 0.17 0.27 -0.26
H 0.51 -1.29 0.84 -0.46 0.80 -0.27
H 2.11 0.34 -0.37 0.79 0.31 0.35
H 0.12 -0.60 -2.55 0.82 0.40 0.30
H 2.76 0.48 -2.67 0.80 0.34 0.68

OCCPCCO

Energy above the relaxed shape: 0.25 eV

18
positions, forces
O -0.85 1.43 -1.20 -2.46 0.10 0.69
C 0.32 1.08 -1.84 0.61 0.12 -1.04
C 1.09 0.11 -1.02 1.53 -2.10 0.01
P 0.03 -1.38 -0.55 0.30 0.00 0.12
C -0.04 -1.23 1.29 -0.14 0.07 0.57
C -0.97 -0.12 1.83 1.70 -0.30 0.52
O -0.49 1.17 1.58 0.54 0.51 0.66
H -1.56 0.76 -1.35 1.22 0.85 0.07
H 0.06 0.67 -2.82 0.37 -0.06 0.02
H 0.91 1.99 -1.99 -0.30 -0.13 0.00
H 1.54 0.52 -0.12 -0.27 0.26 -0.11
H 1.94 -0.36 -1.59 -0.66 0.66 0.20
H 1.05 -2.38 -0.58 -0.31 0.40 -0.02
H -0.36 -2.20 1.67 -0.18 0.08 -0.10
H 0.95 -1.07 1.73 0.07 0.12 -0.19
H -1.92 -0.21 1.39 -1.72 -0.42 -0.48
H -1.03 -0.22 2.92 -0.14 0.00 -0.53
H -0.64 1.44 0.68 -0.17 -0.16 -0.39

C=C(C)C[C@@](N)(C#N)[N+](=O)[O-]

Energy above the relaxed shape: 1.18 eV

20
positions, forces
C 1.78 1.45 0.24 0.04 0.01 0.03
C 0.97 0.70 -0.51 -0.05 0.03 0.01
C 1.50 -0.27 -1.53 0.01 0.00 -0.01
C -0.52 0.82 -0.35 0.01 -0.25 -0.05
C -1.12 -0.21 0.62 0.39 -0.42 0.39
N -0.53 -0.15 1.89 0.12 0.11 0.18
C -2.58 -0.03 0.72 0.26 -0.34 -0.15
N -3.72 0.13 0.82 -0.06 0.04 0.03
N -0.87 -1.73 0.01 -10.51 11.57 -9.63
O -0.27 -2.45 0.52 8.14 -9.99 6.71
O -1.50 -1.78 -1.14 1.69 -0.83 2.36
H 1.39 2.16 0.95 0.00 -0.01 -0.01
H 2.86 1.39 0.13 0.00 0.00 0.00
H 1.07 -0.05 -2.51 -0.01 -0.03 0.02
H 2.58 -0.20 -1.60 0.01 0.01 0.01
H 1.24 -1.30 -1.30 0.00 0.01 -0.05
H -0.78 1.79 0.06 0.00 -0.01 0.03
H -1.03 0.70 -1.31 0.00 -0.02 0.02
H 0.48 -0.20 1.82 -0.01 0.07 0.04
H -0.86 -0.87 2.52 -0.03 0.03 0.07